**Bond strengths, computed (gas phase, 298.15 K, ±2 kJ/mol)**

CC(C)C(Cl)CC#N:

| bond | radicals formed | bond dissociation enthalpy (kJ/mol) |
| --- | --- | --- |
| C-C | methyl radical, [CH3] + C[CH]C(Cl)CC#N | 365.9 |
| C-C | isopropyl radical, C[CH]C + N#CC[CH]Cl | 369.6 |
| C-Cl | CC(C)[CH]CC#N + chlorine atom, [Cl] | 356.0 |
| C-C | CC(C)[CH]Cl + [CH2]C#N | 337.1 |
| C-C | [CH2]C(Cl)C(C)C + [C]#N | 501.5 |
| C-H | [CH2]C(C)C(Cl)CC#N + hydrogen atom, [H] | 426.2 |
| C-H | C[C](C)C(Cl)CC#N + hydrogen atom, [H] | 398.4 |
| C-H | CC(C)[C](Cl)CC#N + hydrogen atom, [H] | 406.7 |
| C-H | CC(C)C(Cl)[CH]C#N + hydrogen atom, [H] | 392.9 |

NC(=O)C1CCC=C1CC(=O)O:

| bond | radicals formed | bond dissociation enthalpy (kJ/mol) |
| --- | --- | --- |
| C-N | amino radical, [NH2] + O=[C]C1CCC=C1CC(=O)O | 420.5 |
| C-C | N[C]=O + O=C(O)CC1=CCC[CH]1 | 317.8 |
| C-C | NC(=O)C1[C]=CCC1 + [CH2]C(=O)O | 435.2 |
| C-C | [CH2]C1=CCCC1C(N)=O + O=[C]O | 336.5 |
| C-O | NC(=O)C1CCC=C1C[C]=O + hydroxyl radical, [OH] | 459.4 |
| N-H | [NH]C(=O)C1CCC=C1CC(=O)O + hydrogen atom, [H] | 480.3 |
| C-H | NC(=O)[C]1CCC=C1CC(=O)O + hydrogen atom, [H] | 332.4 |
| C-H | NC(=O)C1[CH]CC=C1CC(=O)O + hydrogen atom, [H] | 411.7 |
| C-H | NC(=O)C1C[CH]C=C1CC(=O)O + hydrogen atom, [H] | 351.9 |
| C-H | NC(=O)C1CC[C]=C1CC(=O)O + hydrogen atom, [H] | 476.4 |
| C-H | NC(=O)C1CCC=C1[CH]C(=O)O + hydrogen atom, [H] | 335.9 |
| O-H | NC(=O)C1CCC=C1CC([O])=O + hydrogen atom, [H] | 462.9 |

O=C1CC(=O)N(c2ccc(F)cc2)C(=O)N1:

| bond | radicals formed | bond dissociation enthalpy (kJ/mol) |
| --- | --- | --- |
| C-N | O=C1CC(=O)NC(=O)[N]1 + Fc1cc[c]cc1 | 482.8 |
| C-F | O=C1CC(=O)N(c2cc[c]cc2)C(=O)N1 + fluorine atom, [F] | 529.8 |
| C-H | O=C1[CH]C(=O)N(c2ccc(F)cc2)C(=O)N1 + hydrogen atom, [H] | 382.8 |
| C-H | O=C1CC(=O)N(c2[c]cc(F)cc2)C(=O)N1 + hydrogen atom, [H] | 479.6 |
| C-H | O=C1CC(=O)N(c2c[c]c(F)cc2)C(=O)N1 + hydrogen atom, [H] | 484.5 |
| N-H | O=C1CC(=O)N(c2ccc(F)cc2)C(=O)[N]1 + hydrogen atom, [H] | 499.2 |

CN(C)c1cc(O)ccn1:

| bond | radicals formed | bond dissociation enthalpy (kJ/mol) |
| --- | --- | --- |
| C-N | methyl radical, [CH3] + C[N]c1cc(O)ccn1 | 311.5 |
| C-N | C[N]C + Oc1c[c]ncc1 | 403.1 |
| C-O | CN(C)c1c[c]ccn1 + hydroxyl radical, [OH] | 470.9 |
| C-H | [CH2]N(C)c1cc(O)ccn1 + hydrogen atom, [H] | 379.3 |
| C-H | CN(C)c1[c]c(O)ccn1 + hydrogen atom, [H] | 469.5 |
| O-H | CN(C)c1cc([O])ccn1 + hydrogen atom, [H] | 394.0 |
| C-H | CN(C)c1cc(O)[c]cn1 + hydrogen atom, [H] | 481.9 |
| C-H | CN(C)c1cc(O)c[c]n1 + hydrogen atom, [H] | 446.0 |

NC(=O)CNC(=O)OCCO:

| bond | radicals formed | bond dissociation enthalpy (kJ/mol) |
| --- | --- | --- |
| C-N | amino radical, [NH2] + O=[C]CNC(=O)OCCO | 422.6 |
| C-C | N[C]=O + [CH2]NC(=O)OCCO | 343.6 |
| C-N | [CH2]C(N)=O + [NH]C(=O)OCCO | 396.2 |
| C-N | [NH]CC(N)=O + O=[C]OCCO | 423.9 |
| C-O | NC(=O)CN[C]=O + [O]CCO | 419.9 |
| C-O | NC(=O)CNC([O])=O + [CH2]CO | 383.3 |
| C-C | [CH2]OC(=O)NCC(N)=O + [CH2]O | 368.0 |
| C-O | [CH2]COC(=O)NCC(N)=O + hydroxyl radical, [OH] | 402.4 |
| N-H | [NH]C(=O)CNC(=O)OCCO + hydrogen atom, [H] | 474.3 |
| C-H | NC(=O)[CH]NC(=O)OCCO + hydrogen atom, [H] | 356.1 |
| N-H | NC(=O)C[N]C(=O)OCCO + hydrogen atom, [H] | 457.8 |
| C-H | NC(=O)CNC(=O)O[CH]CO + hydrogen atom, [H] | 417.4 |
| C-H | NC(=O)CNC(=O)OC[CH]O + hydrogen atom, [H] | 381.9 |
| O-H | NC(=O)CNC(=O)OCC[O] + hydrogen atom, [H] | 449.3 |

Nc1nc(-c2ccccc2)c[nH]1:

| bond | radicals formed | bond dissociation enthalpy (kJ/mol) |
| --- | --- | --- |
| C-N | amino radical, [NH2] + [c]1nc(-c2ccccc2)c[nH]1 | 461.2 |
| C-C | Nc1n[c]c[nH]1 + phenyl radical, [c]1ccccc1 | 523.7 |
| N-H | [NH]c1nc(-c2ccccc2)c[nH]1 + hydrogen atom, [H] | 348.4 |
| C-H | Nc1nc(-c2[c]cccc2)c[nH]1 + hydrogen atom, [H] | 468.7 |
| C-H | Nc1nc(-c2c[c]ccc2)c[nH]1 + hydrogen atom, [H] | 470.0 |
| C-H | Nc1nc(-c2cc[c]cc2)c[nH]1 + hydrogen atom, [H] | 472.1 |
| C-H | Nc1nc(-c2ccccc2)[c][nH]1 + hydrogen atom, [H] | 485.1 |
| N-H | NC1=NC(c2ccccc2)=C[N]1 + hydrogen atom, [H] | 322.3 |